Conformers, calculated (gas phase, atoms numbered as in the SMILES, hydrogens last, ±0.1 kcal/mol)

**CC(=O)Oc1ccccc1C#N**

conformer	shape	relative energy (kcal/mol)
1	C1-C2-O4-C5 -172°; C2-O4-C5-C6 -107°	0.00
2	C1-C2-O4-C5 0°; C2-O4-C5-C6 -102°	5.14

**CC(=O)Oc1ccccc1C(C)C**

conformer	shape	relative energy (kcal/mol)
1	C1-C2-O4-C5 -179°; C2-O4-C5-C6 -105°; C9-C10-C11-C12 -59°	0.00
2	C1-C2-O4-C5 -179°; C2-O4-C5-C6 -95°; C9-C10-C11-C12 23°	0.28
3	C1-C2-O4-C5 -180°; C2-O4-C5-C6 -66°; C9-C10-C11-C12 117°	1.12
4	C1-C2-O4-C5 1°; C2-O4-C5-C6 -92°; C9-C10-C11-C12 -69°	4.02
5	C1-C2-O4-C5 -3°; C2-O4-C5-C6 -77°; C9-C10-C11-C12 120°	4.48

**CC(=O)Oc1ccccc1C(N)=O**

conformer	shape	relative energy (kcal/mol)
1	C1-C2-O4-C5 -177°; C2-O4-C5-C6 94°; C9-C10-C11-N12 -132°; C10-C11-N12-H21 170°; hydrogen bond N12-H···O3 2.15 Å	0.00
2	C1-C2-O4-C5 -178°; C2-O4-C5-C6 -78°; C9-C10-C11-N12 -166°; C10-C11-N12-H21 10°	0.30
3	C1-C2-O4-C5 167°; C2-O4-C5-C6 96°; C9-C10-C11-N12 33°; C10-C11-N12-H21 21°	0.84
4	C1-C2-O4-C5 -4°; C2-O4-C5-C6 97°; C9-C10-C11-N12 164°; C10-C11-N12-H21 -6°	2.05

**CC(=O)Oc1ccccc1CN**

conformer	shape	relative energy (kcal/mol)
1	C1-C2-O4-C5 180°; C2-O4-C5-C6 107°; C9-C10-C11-N12 -78°; C10-C11-N12-H22 62°; hydrogen bond N12-H···O3 2.24 Å	0.00
2	C1-C2-O4-C5 178°; C2-O4-C5-C6 -107°; C9-C10-C11-N12 77°; C10-C11-N12-H22 -61°; hydrogen bond N12-H···O3 2.25 Å	0.01
3	C1-C2-O4-C5 180°; C2-O4-C5-C6 112°; C9-C10-C11-N12 -67°; C10-C11-N12-H22 -64°	0.43
4	C1-C2-O4-C5 171°; C2-O4-C5-C6 127°; C9-C10-C11-N12 139°; C10-C11-N12-H22 -61°	1.29
5	C1-C2-O4-C5 178°; C2-O4-C5-C6 -101°; C9-C10-C11-N12 32°; C10-C11-N12-H22 -175°	1.51

**CC(=O)Oc1ccccc1F**

conformer	shape	relative energy (kcal/mol)
1	C1-C2-O4-C5 -176°; C2-O4-C5-C6 -113°	0.00
2	C1-C2-O4-C5 6°; C2-O4-C5-C6 -110°	4.16

**CC(=O)Oc1ccccc1N(C)C**

conformer	shape	relative energy (kcal/mol)
1	C1-C2-O4-C5 -171°; C2-O4-C5-C6 -104°; C9-C10-N11-C12 -112°	0.00
2	C1-C2-O4-C5 17°; C2-O4-C5-C6 -112°; C9-C10-N11-C12 -119°	1.73
3	C1-C2-O4-C5 -179°; C2-O4-C5-C6 70°; C9-C10-N11-C12 113°	3.26